Conformers of CO[SiH2]c1ccc(OC)cc1 (calculated, isolated molecules, atoms numbered as in the SMILES, hydrogens last, ±0.4 kJ/mol)

conformer: shape | energy above the lowest (kJ/mol)
1: C1-O2-Si3-C4 57°; O2-Si3-C4-C5 53°; C6-C7-O8-C9 179° | 0.0
2: C1-O2-Si3-C4 -59°; O2-Si3-C4-C5 -55°; C6-C7-O8-C9 0° | 0.4
3: C1-O2-Si3-C4 -173°; O2-Si3-C4-C5 -149°; C6-C7-O8-C9 0° | 3.3
4: C1-O2-Si3-C4 -176°; O2-Si3-C4-C5 -157°; C6-C7-O8-C9 180° | 3.3